Calculated vibrations (gas phase, harmonic)

C=C/C=C(\C(=O)NC(C)=O)S(C)(=O)=O, C8H11NO4S:

Frequencies (harmonic, cm-1): 29, 45, 54, 78, 95, 132, 152, 164, 194, 199, 207, 258, 264, 298, 327, 341, 366, 414, 470, 517, 528, 563, 584, 652, 687, 698, 743, 784, 839, 878, 955, 966, 971, 985, 988, 1025, 1028, 1052, 1067, 1174, 1191, 1231, 1290, 1329, 1352, 1354, 1378, 1417, 1453, 1458, 1460, 1468, 1481, 1508, 1633, 1685, 1756, 1791, 3062, 3069, 3145, 3153, 3162, 3168, 3181, 3182, 3186, 3252, 3594
Zero-point energy: 497.4 kJ/mol
Entropy at 298.15 K (vibrations below 60 cm^-1 counted as 60): 522.5 J/(mol K)
Rotational constants (GHz): 0.765, 0.449, 0.334

C=C/C=C(/C(=O)NC(C)=O)c1ccc(F)cc1, C13H12FNO2:

Frequencies (harmonic, cm-1): 28, 41, 54, 67, 84, 91, 126, 174, 190, 200, 209, 243, 264, 320, 371, 381, 408, 425, 440, 489, 514, 543, 572, 601, 642, 677, 692, 712, 727, 785, 806, 832, 843, 851, 864, 934, 947, 964, 975, 982, 1026, 1030, 1036, 1055, 1067, 1114, 1178, 1182, 1184, 1266, 1271, 1302, 1306, 1321, 1327, 1386, 1418, 1435, 1458, 1460, 1481, 1499, 1551, 1621, 1638, 1656, 1680, 1756, 1780, 3069, 3145, 3146, 3149, 3179, 3186, 3188, 3212, 3217, 3230, 3248, 3611
Zero-point energy: 586.9 kJ/mol
Entropy at 298.15 K (vibrations below 60 cm^-1 counted as 60): 540.0 J/(mol K)
Rotational constants (GHz): 0.686, 0.254, 0.202

C=C/C=C(/C(=O)O)C(=O)C(=O)O, C7H6O5:

Frequencies (harmonic, cm-1): 39, 66, 83, 110, 141, 165, 174, 219, 326, 338, 363, 407, 424, 478, 553, 607, 613, 669, 686, 695, 754, 778, 841, 958, 967, 976, 1015, 1028, 1121, 1192, 1225, 1246, 1327, 1354, 1383, 1413, 1464, 1635, 1679, 1738, 1813, 1846, 3153, 3163, 3205, 3252, 3680, 3778
Zero-point energy: 329.8 kJ/mol
Entropy at 298.15 K (vibrations below 60 cm^-1 counted as 60): 450.4 J/(mol K)
Rotational constants (GHz): 1.152, 0.775, 0.530

C=C/C=C(\C(=O)O)C(=O)CC(=O)O, C8H8O5:

Frequencies (harmonic, cm-1): 22, 32, 61, 88, 109, 139, 168, 201, 232, 283, 319, 356, 400, 418, 458, 517, 553, 610, 624, 648, 664, 673, 728, 767, 819, 915, 950, 958, 972, 988, 1017, 1033, 1163, 1171, 1198, 1235, 1280, 1311, 1317, 1330, 1413, 1433, 1440, 1462, 1618, 1665, 1745, 1784, 1810, 3085, 3141, 3151, 3156, 3226, 3251, 3763, 3769
Zero-point energy: 404.6 kJ/mol
Entropy at 298.15 K (vibrations below 60 cm^-1 counted as 60): 476.6 J/(mol K)
Rotational constants (GHz): 1.374, 0.530, 0.440

C=C/C=C(/C(=O)O)C(=O)[N+](=O)[O-], C6H5NO5:

Frequencies (harmonic, cm-1): 39, 50, 86, 112, 140, 163, 177, 227, 333, 341, 347, 394, 408, 476, 563, 592, 633, 678, 692, 774, 812, 835, 959, 964, 982, 996, 1029, 1118, 1191, 1234, 1329, 1350, 1369, 1389, 1463, 1628, 1635, 1677, 1815, 1853, 3154, 3164, 3208, 3254, 3777
Zero-point energy: 295.5 kJ/mol
Entropy at 298.15 K (vibrations below 60 cm^-1 counted as 60): 448.9 J/(mol K)
Rotational constants (GHz): 1.250, 0.770, 0.545

C=C/C=C(\C(=O)O)C(=O)[N+](=O)[O-], C6H5NO5:

Frequencies (harmonic, cm-1): 36, 52, 87, 113, 151, 162, 183, 241, 318, 332, 346, 386, 403, 477, 573, 590, 638, 678, 736, 797, 806, 824, 908, 962, 980, 999, 1037, 1170, 1189, 1238, 1319, 1323, 1374, 1402, 1466, 1626, 1631, 1673, 1813, 1846, 3152, 3160, 3224, 3253, 3773
Zero-point energy: 295.8 kJ/mol
Entropy at 298.15 K (vibrations below 60 cm^-1 counted as 60): 447.6 J/(mol K)
Rotational constants (GHz): 1.560, 0.670, 0.525